## Enthalpies of isomers (calculated, isolated molecules, 298.15 K, ±0.011 eV)

### C6H10O2

| isomer | ΔH relative to the lowest isomer listed (eV) |
| --- | --- |
| C[C@H]1C[C@@H](C)C(=O)O1 | 0.000 |
| C/C=C/CC(=O)OC | 0.904 |
| C1C[C@@H]2CCO[C@@H]2O1 | 1.068 |
| O=CCCCCC=O | 1.126 |
| OC/C=C/C=C/CO | 2.002 |
| CC[C@H]1C=CCOO1 | 3.841 |

### C12H18O2S2

| isomer | ΔH relative to the lowest isomer listed (eV) |
| --- | --- |
| C#C[C@H]1CCCS[C@H]2CCOCS[C@@H](O)[C@H]12 | 0.000 |
| C#C[C@H]1CCCS[C@H]2CCOCS[C@H](O)[C@@H]12 | 0.022 |
| C#C[C@H]1CCCS[C@H]2CCOCS[C@H](O)[C@H]12 | 0.025 |
| C#C[C@H]1CCCS[C@H]2CCOCS[C@@H](O)[C@@H]12 | 0.039 |

### C7H11ClN2S

| isomer | ΔH relative to the lowest isomer listed (eV) |
| --- | --- |
| N#C[C@H]1C[C@H](Cl)C[C@@H](N)CS1 | 0.000 |
| N#C[C@H]1C[C@@H](Cl)C[C@@H](N)CS1 | 0.004 |
| N#C[C@H]1C[C@H](Cl)C[C@H](N)CS1 | 0.043 |
| N#C[C@H]1C[C@@H](Cl)C[C@H](N)CS1 | 0.059 |